# Bonds broken and formed (calculated, isolated molecules, 298.15 K, bond dissociation enthalpies in kJ/mol, ±3 kJ/mol)

C=C(C)c1ccc(Oc2ccccc2)[nH]1 + chlorine (ClCl) → C=C(C)Cl + Clc1ccc(Oc2ccccc2)[nH]1: ΔH -59.6 kJ/mol
  broken: C-C in C=C(C)c1ccc(Oc2ccccc2)[nH]1 515.7, Cl-Cl in chlorine (ClCl) 242.0
  formed: C-Cl in C=C(C)Cl 393.3, C-Cl in Clc1ccc(Oc2ccccc2)[nH]1 424.0

O=C=C(Cc1ccc([N+](=O)[O-])cc1)[N+](=O)[O-] + ammonia (N) → NCC(=C=O)[N+](=O)[O-] + nitrobenzene (O=[N+]([O-])c1ccccc1): ΔH 39.5 kJ/mol
  broken: C-C in O=C=C(Cc1ccc([N+](=O)[O-])cc1)[N+](=O)[O-] 392.6, N-H in ammonia (N) 448.6
  formed: C-N in NCC(=C=O)[N+](=O)[O-] 327.4, C-H in nitrobenzene (O=[N+]([O-])c1ccccc1) 474.3